# Calculated isomers (isolated molecules, 298.15 K)

## C8H7NO (±0.5 kcal/mol)

isomer                 relative enthalpy (kcal/mol)
CC#Cc1ccc(C=O)[nH]1    40.5
C=C/C=C(\C=C)C(=O)C#N  52.8
C#Cc1cc(C2CC2)on1      95.6
C#Cc1ccc(NO)cc1        76.7
Oc1ccc2cc[nH]c2c1      0.0
C#C/C=N/Cc1ccco1       76.3

## C15H20N4O2S (±0.3 kcal/mol)

isomer                                                                    relative enthalpy (kcal/mol)
CN1[C@@H](C#C[C@@H]2CCNS2)C[C@@H]2N[C@@H](O)[C@@H]3OC[C@@H](C#N)[C@@]231  0.0
CN1[C@@H](C#C[C@@H]2CCNS2)C[C@H]2N[C@H](O)[C@H]3OC[C@@H](C#N)[C@@]321     4.2
CN1[C@@H](C#C[C@@H]2CCNS2)C[C@@H]2N[C@H](O)[C@@H]3OC[C@@H](C#N)[C@@]231   1.4
CN1[C@@H](C#C[C@@H]2CCNS2)C[C@H]2N[C@H](O)[C@@H]3OC[C@H](C#N)[C@@]231     54.6

## C6H9ClO2 (±0.19 kcal/mol)

isomer            relative enthalpy (kcal/mol)
CC(=O)CO/C=C\CCl  0.9
CC(=O)CO/C=C/CCl  0.0